**Bond strengths, computed (isolated molecules, 298.15 K, from a machine-learned potential, ±1.7 kJ/mol)**

**C#COC(C)=O**

bond: radicals formed, bond dissociation enthalpy (kJ/mol)
C-O: C#C[O] + C[C]=O, 248.7
C-C: C#CO[C]=O + [CH3], 403.6
C-H: C#COC([CH2])=O + [H], 411.7
C-O: [C]#C + CC([O])=O, 459.1
C-H: [C]#COC(C)=O + [H], 545.4

**C#CP(C)C**

C-P: C#C[P]C + [CH3], 294.6
C-H: C#CP([CH2])C + [H], 413.5
C-P: [C]#C + C[P]C, 462.8
C-H: [C]#CP(C)C + [H], 517.1

**C#CS(C)(=O)=O**

C-S: C#C[S](=O)=O + [CH3], 312.8
C-S: [C]#C + C[S](=O)=O, 395.9
C-H: C#CS([CH2])(=O)=O + [H], 437.9
C-H: [C]#CS(C)(=O)=O + [H], 558.8

**C#CSC**

C-S: C#C[S] + [CH3], 270.8
C-H: C#CS[CH2] + [H], 401.2
C-S: [C]#C + C[S], 447.4
C-H: [C]#CSC + [H], 504.7

**C#C[N+](=O)[O-]**

C-N: [C]#C + O=[N+][O-], 314.0
C-H: [C]#C[N+](=O)[O-] + [H], 567.2

**C#C[SiH3]**

Si-H: C#C[SiH2] + [H], 380.8
C-Si: [C]#C + [SiH3], 531.1
C-H: [C]#C[SiH3] + [H], 551.1

**C#C[Si](C)(C)C**

C-Si: C#C[Si](C)C + [CH3], 386.5
C-H: C#C[Si]([CH2])(C)C + [H], 425.8
C-H: [C]#C[Si](C)(C)C + [H], 547.7
C-Si: [C]#C + C[Si](C)C, 557.6

**C#Cc1ccc(C(F)(F)F)cc1**

C-C: C#Cc1cc[c]cc1 + F[C](F)F, 461.7
C-H: C#Cc1c[c]c(C(F)(F)F)cc1 + [H], 478.7
C-H: C#Cc1[c]cc(C(F)(F)F)cc1 + [H], 479.5
C-F: C#Cc1ccc([C](F)F)cc1 + [F], 492.2
C-H: [C]#Cc1ccc(C(F)(F)F)cc1 + [H], 552.6
C-C: [C]#C + FC(F)(F)c1cc[c]cc1, 584.1